Isomers (calculated, gas phase, 298.15 K)

C9H11NO (±0.2 kcal/mol):

isomer	ΔH relative to the lowest isomer listed (kcal/mol)
C/N=C(/O)Cc1ccccc1	0.0
C/N=C(\O)Cc1ccccc1	0.6

C7H11NO3 (±0.2 kcal/mol):

isomer	ΔH relative to the lowest isomer listed (kcal/mol)
CC[C@H]1C[C@@H](C(N)=O)C(=O)O1	0.0
CC[C@H]1C[C@H](C(N)=O)C(=O)O1	0.2

C12H22 (±0.2 kcal/mol):

isomer	ΔH relative to the lowest isomer listed (kcal/mol)
CC(C)(C)[C@H]1CCC[C@@H]1C1CC1	0.0
CC(C)(C)[C@H]1CCC[C@H]1C1CC1	2.9

C13H13NO2S (±0.7 kcal/mol):

isomer	ΔH relative to the lowest isomer listed (kcal/mol)
CS(=O)(=O)c1cccc(Cc2ccccc2)n1	0.0
CS(=O)(=O)c1ccnc(Cc2ccccc2)c1	1.1
CS(=O)(=O)c1cnccc1Cc1ccccc1	1.4
C=C[C@H](O/C=C\c1ccc(C#N)cc1)[S@@](C)=O	48.0